# Calculated geometry (gas phase, Å, at the energy minimum)

49
C15H25BClFN2O4
C -1.08 0.72 -1.12
H -2.45 -1.05 0.49
C 1.11 1.78 2.70
H -1.20 -1.87 2.13
N -0.27 -0.08 1.49
O 2.25 0.20 -2.64
H 2.44 0.97 -2.07
H 2.67 -0.84 -0.15
H -1.82 -0.84 -2.48
H -1.43 -3.31 0.15
H -1.11 2.57 -3.97
O 0.57 -1.42 -2.85
C 0.75 3.02 3.08
H -2.01 2.24 1.72
C -0.97 1.62 -3.44
H 0.15 -1.38 3.16
C -0.04 1.22 2.02
C -2.06 -0.39 -1.52
H 1.11 -1.66 -3.61
O 1.10 1.55 -0.68
H -1.96 2.38 -1.85
C 0.61 -0.56 0.41
H 3.69 -1.16 2.04
C 2.61 -1.27 1.94
H 0.03 1.27 -3.68
H 1.27 3.81 3.59
C 2.13 -0.48 0.73
C 0.30 -2.04 0.12
O -0.53 3.30 2.71
N -1.10 1.88 -2.01
H 0.49 -2.59 1.04
F -3.32 -2.26 -0.85
H -1.70 0.91 -3.83
C -1.06 -2.47 -0.44
C -0.67 -1.01 2.54
H 2.41 -2.34 1.86
H 2.40 0.56 0.85
H -1.43 1.09 -0.16
H 1.07 -2.38 -0.58
C 0.40 0.30 -0.89
Cl -3.67 0.39 -1.73
H -0.94 -2.84 -1.45
C -2.22 -1.49 -0.48
H -1.37 -0.49 3.20
H 2.06 1.32 2.88
B 1.10 -0.35 -2.18
H 2.17 -0.92 2.87
C -0.99 2.19 2.07
H 0.52 2.21 -1.11
SMILES: CC[C@]1(N(C)c2ccoc2)CC[C@H](F)[C@@H](Cl)[C@H](NC)[C@]1(O)B(O)O

49
C15H25BClFN2O4
H -0.99 2.00 -2.75
C 0.52 1.37 -1.31
O 2.75 0.05 0.52
H -2.10 -0.69 -0.38
H -1.79 0.15 -1.86
H 1.51 0.45 3.51
H -1.13 -2.45 -1.25
C -2.33 1.43 -0.21
H 0.06 1.10 4.28
C 0.68 -1.96 -3.26
H -1.31 1.94 2.48
H 0.07 0.73 -3.36
H 0.85 -0.34 4.94
H 0.40 -3.17 -0.73
H 1.05 -1.81 2.33
C 1.13 -1.24 -2.20
H 1.56 1.79 1.14
H 1.60 1.25 -1.29
H -3.19 1.69 -0.81
H 3.41 -1.01 -4.56
H 0.66 2.38 -3.20
C 2.40 -0.71 -2.60
C -0.80 -0.13 1.99
B 1.63 -0.60 1.00
C -1.82 1.00 2.28
H -0.95 -1.09 3.75
Cl -2.75 0.62 3.78
H 3.07 -0.11 -2.01
O 0.63 1.66 1.38
C 2.61 -1.15 -3.86
C -1.63 0.20 -0.79
C -0.26 -2.32 -0.61
C -2.86 1.20 1.19
N 0.52 -1.11 -0.92
O 1.78 -1.76 1.68
H -0.19 -2.57 -3.43
H -1.37 -0.95 1.54
H 3.54 -0.47 0.70
O 1.57 -1.92 -4.28
H 0.32 2.27 -0.73
F -3.62 2.31 1.54
H -1.67 2.30 -0.20
C 0.59 0.19 4.02
C 0.03 1.62 -2.74
H -3.53 0.34 1.19
C 0.30 0.32 0.99
C -0.12 0.20 -0.53
H -0.58 -2.30 0.43
N -0.20 -0.72 3.19
SMILES: CC[C@]1(N(C)c2ccoc2)CC[C@H](F)[C@@H](Cl)[C@H](NC)[C@@]1(O)B(O)O